Enthalpies of isomers of C8H10O2S2, computed (isolated molecules, 298.15 K, machine-learned potential, ±0.5 kcal/mol)

{"isomer": "CC(=O)OCSCc1cccs1", "delta_h_relative_to_the_lowest_isomer_listed_kcal_per_mol": 7.9}
{"isomer": "COCSC(=O)Cc1cccs1", "delta_h_relative_to_the_lowest_isomer_listed_kcal_per_mol": 24.1}
{"isomer": "CS[C@@H](Cc1cccs1)C(=O)O", "delta_h_relative_to_the_lowest_isomer_listed_kcal_per_mol": 0.0}
{"isomer": "CSC[C@@H](C(=O)O)c1cccs1", "delta_h_relative_to_the_lowest_isomer_listed_kcal_per_mol": 1.4}
{"isomer": "C=CS(=O)(=O)CCc1cccs1", "delta_h_relative_to_the_lowest_isomer_listed_kcal_per_mol": 35.2}